Isomers, calculated (gas phase, 298.15 K)

**C16H23N5O2 (±1 kcal/mol)**

isomer: ΔH relative to the lowest isomer listed (kcal/mol)
- ONc1nc2c([nH]1)CCC[C@H]2[C@H](O)[C@@H]1CCCCc2[nH]ncc21: 21.5
- C[C@H](O[C@H](O)c1ccc(/C=N/c2cnc[nH]2)cc1CN)N(C)C: 12.5
- COC(=O)N(C)Cn1cccc1CCCNCc1ncccn1: 0.0

**C10H18N2O3S (±0.3 kcal/mol)**

- CN[C@H]1S[C@H]1/C=C(\C)N(C(C)=O)[C@H](O)OC: 6.0
- CN[C@H]1S[C@H]1/C=C(/C)N(C(C)=O)[C@H](O)OC: 4.3
- CN[C@H]1S[C@H]1/C=C(/C)N(C(C)=O)[C@@H](O)OC: 1.2
- CN[C@H]1S[C@@H]1/C=C(/C)N(C(C)=O)[C@H](O)OC: 0.0

**C9H12 (±0.19 kcal/mol)**

- C#CC/C=C\[C@H]1C[C@H]1C: 1.7
- C#CC/C=C/[C@H]1C[C@H]1C: 0.5
- C#CC/C=C\[C@H]1C[C@@H]1C: 0.5
- C#CC/C=C/[C@H]1C[C@@H]1C: 0.0

**C7H7ClF5NO (±0.2 kcal/mol)**

- FC(F)[C@]12N[C@H](Cl)[C@H](F)[C@]1(F)[C@H](F)CO2: 23.6
- FC(F)[C@]12N[C@H](Cl)[C@H](F)[C@]1(F)[C@@H](F)CO2: 21.9
- FC(F)[C@]12N[C@H](Cl)[C@@H](F)[C@@]1(F)[C@@H](F)CO2: 0.7
- FC(F)[C@]12N[C@H](Cl)[C@@H](F)[C@@]1(F)[C@H](F)CO2: 0.0

**C8H14S (±0.19 kcal/mol)**

- CSC/C=C\CC1CC1: 1.3
- CSC/C=C/CC1CC1: 0.0

**C5H10BrN (±0.17 kcal/mol)**

- CN(C)[C@H]1C[C@H]1Br: 1.6
- CN(C)[C@H]1C[C@@H]1Br: 0.0

**C6H10OSi (±0.18 kcal/mol)**

- C=C[C@H](C=O)/C=C\[SiH3]: 1.5
- C=C[C@H](C=O)/C=C/[SiH3]: 0.0

**C10H16O2 (±0.2 kcal/mol)**

- CC(=O)O[C@H]1CC[C@@H](C2CC2)C1: 0.1
- CC(=O)O[C@H]1CC[C@H](C2CC2)C1: 0.0